## Vibrations (computed, isolated molecules, harmonic)

### C#C[C@@]1(C(C)C)CCC[C@@H](/N=C/[C@@H]2CCOC2)[C@@H](NN)C1, C17H29N3O

Frequencies (harmonic, cm-1): 9, 15, 33, 42, 46, 78, 92, 98, 122, 128, 141, 175, 190, 211, 221, 235, 253, 271, 285, 290, 318, 330, 340, 366, 382, 398, 408, 428, 460, 469, 479, 543, 574, 595, 616, 632, 634, 644, 681, 704, 725, 811, 815, 827, 847, 882, 889, 911, 924, 931, 933, 951, 959, 968, 975, 976, 989, 1005, 1033, 1037, 1048, 1075, 1088, 1101, 1104, 1117, 1126, 1130, 1143, 1149, 1172, 1187, 1200, 1207, 1218, 1242, 1248, 1258, 1272, 1275, 1299, 1304, 1306, 1326, 1328, 1331, 1347, 1354, 1356, 1365, 1368, 1370, 1378, 1387, 1398, 1402, 1405, 1409, 1421, 1428, 1482, 1487, 1494, 1495, 1497, 1502, 1508, 1511, 1514, 1516, 1526, 1528, 1672, 1718, 2156, 2980, 2981, 2990, 3001, 3019, 3022, 3026, 3036, 3041, 3042, 3055, 3062, 3068, 3077, 3081, 3085, 3095, 3105, 3112, 3115, 3120, 3126, 3127, 3133, 3141, 3456, 3461, 3472, 3576
Zero-point energy: 1173.4 kJ/mol
Entropy at 298.15 K (vibrations below 60 cm^-1 counted as 60): 649.6 J/(mol K)
Rotational constants (GHz): 0.529, 0.160, 0.147

### C#C[C@@]1(C(C)C)CCC[C@@H](/N=C\[C@H]2CCOC2)[C@H](NN)C1, C17H29N3O

Frequencies (harmonic, cm-1): 10, 22, 41, 45, 56, 81, 96, 100, 107, 139, 146, 184, 196, 210, 242, 250, 255, 276, 293, 296, 303, 335, 351, 361, 380, 391, 424, 443, 455, 482, 514, 553, 568, 587, 608, 635, 636, 645, 651, 698, 736, 799, 811, 823, 842, 876, 906, 908, 925, 932, 936, 956, 960, 973, 976, 978, 1000, 1022, 1027, 1041, 1045, 1053, 1082, 1084, 1109, 1119, 1127, 1134, 1138, 1153, 1163, 1192, 1203, 1210, 1227, 1241, 1246, 1250, 1272, 1278, 1296, 1306, 1311, 1317, 1322, 1328, 1339, 1348, 1349, 1361, 1366, 1371, 1381, 1396, 1400, 1403, 1407, 1412, 1420, 1424, 1484, 1489, 1496, 1498, 1501, 1502, 1509, 1514, 1518, 1521, 1524, 1528, 1667, 1705, 2158, 2971, 3001, 3013, 3013, 3018, 3032, 3035, 3040, 3041, 3047, 3054, 3054, 3063, 3069, 3078, 3104, 3106, 3110, 3113, 3117, 3119, 3126, 3128, 3130, 3136, 3452, 3461, 3486, 3573
Zero-point energy: 1174.6 kJ/mol
Entropy at 298.15 K (vibrations below 60 cm^-1 counted as 60): 646.1 J/(mol K)
Rotational constants (GHz): 0.635, 0.143, 0.138

### C#C[C@@]1([C@@H](C)CC#N)CCN[C@H]([C@@H](C#N)Nc2cnnnc2)C1, C16H19N7

Frequencies (harmonic, cm-1): 24, 36, 46, 53, 60, 66, 83, 105, 113, 130, 154, 164, 171, 186, 210, 222, 244, 260, 291, 329, 349, 365, 376, 391, 391, 406, 416, 426, 482, 507, 522, 544, 575, 587, 625, 653, 657, 662, 667, 672, 710, 748, 777, 818, 861, 868, 884, 886, 897, 902, 925, 941, 959, 964, 971, 987, 998, 1037, 1065, 1073, 1079, 1094, 1116, 1122, 1141, 1151, 1164, 1192, 1212, 1220, 1225, 1256, 1274, 1290, 1299, 1312, 1335, 1343, 1357, 1364, 1375, 1380, 1385, 1398, 1407, 1410, 1415, 1425, 1473, 1479, 1489, 1499, 1505, 1508, 1511, 1522, 1585, 1618, 2161, 2281, 2298, 3023, 3026, 3037, 3044, 3050, 3052, 3065, 3065, 3096, 3098, 3109, 3122, 3123, 3136, 3170, 3190, 3454, 3459, 3542
Zero-point energy: 891.4 kJ/mol
Entropy at 298.15 K (vibrations below 60 cm^-1 counted as 60): 651.0 J/(mol K)
Rotational constants (GHz): 0.714, 0.103, 0.100

### C#C[C@@]1([C@H](C)CC#N)CCN[C@@H]([C@H](C#N)Nc2cnnnc2)C1, C16H19N7

Frequencies (harmonic, cm-1): 20, 28, 43, 51, 57, 75, 82, 114, 120, 137, 144, 166, 186, 190, 231, 242, 259, 260, 302, 324, 356, 366, 378, 386, 390, 405, 417, 426, 489, 498, 523, 534, 555, 561, 602, 629, 641, 658, 669, 675, 698, 702, 776, 797, 843, 864, 873, 892, 901, 915, 937, 944, 949, 962, 970, 975, 1002, 1051, 1059, 1067, 1082, 1087, 1101, 1122, 1146, 1148, 1170, 1183, 1206, 1222, 1249, 1257, 1268, 1276, 1299, 1320, 1338, 1345, 1354, 1362, 1370, 1384, 1392, 1397, 1410, 1413, 1423, 1427, 1470, 1478, 1486, 1507, 1508, 1512, 1520, 1525, 1594, 1614, 2154, 2279, 2297, 2967, 3021, 3037, 3043, 3045, 3054, 3065, 3101, 3112, 3114, 3119, 3122, 3123, 3139, 3165, 3195, 3442, 3537, 3581
Zero-point energy: 891.5 kJ/mol
Entropy at 298.15 K (vibrations below 60 cm^-1 counted as 60): 646.7 J/(mol K)
Rotational constants (GHz): 0.352, 0.178, 0.138